Heats of reaction, computed (isolated molecules, 298.15 K, from a machine-learned potential, ±0.6 kcal/mol):

reaction: type, heat of reaction (kcal/mol)
CC(C)C=CC1CC1 + BrBr ⇌ CC(C)C(Br)C(Br)C1CC1: addition of bromine to the C=C bond, -29.8
CC(C)C=CC1CC1 + ClCl ⇌ CC(C)(Cl)C=CC1CC1 + Cl: chlorination of a saturated carbon, -32.6
CC(C)C=CCC#N + ClCl ⇌ CC(C=CCC#N)CCl + Cl: chlorination of a saturated carbon, -28.4
CC(C)C=CCC#N + Cl ⇌ CC(C)CC(Cl)CC#N: addition of hydrogen chloride to the C=C bond, -14.8
CC(C)C=CCCl + O ⇌ CC(C)C(O)CCCl: addition of water to the C=C bond, -10.9
CC(C)C=CCCl + Cl ⇌ CC(C)CC(Cl)CCl: addition of hydrogen chloride to the C=C bond, -15.5
CC(C)C=CCO + BrBr ⇌ CC(C)C(Br)C(Br)CO: addition of bromine to the C=C bond, -30.3
CC(C)C=CCO + Cl ⇌ CC(C)C(Cl)CCO: addition of hydrogen chloride to the C=C bond, -16.4
CC(C)C=CCl + C=CC=C ⇌ CC(C)C1CC=CCC1Cl: Diels-Alder reaction with 1,3-butadiene, -40.6
CC(C)C=CCl + Br ⇌ CC(C)CC(Cl)Br: addition of hydrogen bromide to the C=C bond, -14.4
CC(C)C=CN(C)C + Cl ⇌ CC(C)CC(Cl)N(C)C: addition of hydrogen chloride to the C=C bond, -16.9
CC(C)C=CN(C)C + C=CC=C ⇌ CC(C)C1CC=CCC1N(C)C: Diels-Alder reaction with 1,3-butadiene, -32.7
CC(C)C=CS + Br ⇌ CC(C)C(Br)CS: addition of hydrogen bromide to the C=C bond, -16.9
CC(C)C=CS + ClCl ⇌ CC(C=CS)CCl + Cl: chlorination of a saturated carbon, -28.9
CC(C)C=Cc1ccc(N)cc1 + Br ⇌ CC(C)C(Br)Cc1ccc(N)cc1: addition of hydrogen bromide to the C=C bond, -15.6
CC(C)C=Cc1ccc(N)cc1 + O ⇌ CC(C)C(O)Cc1ccc(N)cc1: addition of water to the C=C bond, -8.5